Distorted molecules, calculated positions (Å) and forces (eV/Å, ±0.009). Atoms in the order of the SMILES, hydrogens last

# CC#Cc1cccnc1C#N

Energy above the relaxed shape: 7.76 eV

atom x y z Fx Fy Fz
C1 3.15 -1.45 1.23 25.86 -13.95 9.42
C2 2.23 -0.95 0.90 -39.15 20.75 -14.28
C3 0.90 -0.27 0.41 10.35 -5.22 3.85
C4 -0.31 0.31 -0.06 0.73 -0.37 0.26
C5 -0.68 1.62 0.26 -0.13 0.29 0.05
C6 -1.87 2.12 -0.22 0.11 -0.02 0.05
C7 -2.67 1.31 -1.02 -0.10 0.00 -0.06
N8 -2.35 0.06 -1.34 0.04 0.00 0.03
C9 -1.20 -0.42 -0.86 -0.22 -0.17 -0.19
C10 -0.87 -1.78 -1.22 0.01 0.06 0.03
N11 -0.59 -2.87 -1.49 0.00 -0.04 -0.02
H12 3.11 -2.51 1.01 0.66 -0.80 0.14
H13 3.28 -1.33 2.31 0.76 -0.31 0.69
H14 4.01 -1.02 0.73 1.06 -0.19 0.04
H15 -0.02 2.22 0.88 0.00 -0.01 0.00
H16 -2.18 3.13 0.00 0.00 0.00 0.00
H17 -3.61 1.67 -1.41 0.00 0.00 0.00

# Cc1ccc([C@H]2CC[C@@H]2c2ccco2)cc1

Energy above the relaxed shape: 1.88 eV

atom x y z Fx Fy Fz
C1 1.72 -3.33 3.30 0.43 2.25 -3.26
C2 0.93 -2.26 2.38 1.20 -1.79 3.03
C3 1.36 -2.05 1.07 -0.74 0.06 -0.19
C4 0.60 -1.16 0.35 1.73 0.14 -3.72
C5 -0.47 -0.45 0.84 0.81 2.02 -4.55
C6 -1.17 0.62 -0.01 1.54 -1.83 -1.99
C7 -1.93 1.70 0.58 -1.04 2.60 2.35
C8 -1.61 2.67 -0.55 2.91 -0.11 0.31
C9 -0.32 1.73 -0.84 -1.01 0.11 4.15
C10 0.06 1.41 -2.15 5.33 0.33 -1.96
C11 1.33 1.50 -2.77 -2.80 -0.06 0.32
C12 1.06 1.10 -4.14 3.39 1.00 2.25
C13 -0.17 0.73 -4.22 -2.78 -0.34 1.13
O14 -0.78 0.90 -2.98 -2.99 -0.99 -2.29
C15 -0.77 -0.61 2.09 -2.91 -0.14 7.23
C16 -0.13 -1.54 2.96 1.44 -0.16 -3.26
H17 2.13 -4.11 2.65 -0.31 0.04 0.34
H18 1.04 -3.68 3.98 -1.24 -1.10 1.64
H19 2.57 -2.86 3.78 -0.09 0.11 0.13
H20 2.16 -2.61 0.59 -0.28 0.27 0.50
H21 0.94 -0.97 -0.74 -0.70 -0.23 1.64
H22 -1.78 0.14 -0.80 0.32 0.08 0.55
H23 -1.53 2.10 1.57 -0.16 -0.60 -1.17
H24 -2.97 1.57 0.73 -1.10 -0.44 0.33
H25 -2.25 2.66 -1.40 -0.69 0.04 -0.44
H26 -1.26 3.68 -0.27 -0.61 -0.24 -0.21
H27 0.56 2.04 -0.20 -1.07 -0.21 -0.95
H28 2.21 1.84 -2.29 0.52 0.22 -0.03
H29 1.76 1.03 -4.88 1.39 -0.03 -1.64
H30 -0.72 0.39 -5.04 -0.92 -0.43 -0.38
H31 -1.58 -0.01 2.58 0.80 -0.58 -0.81
H32 -0.42 -1.73 3.95 -0.37 0.04 0.95

# C[S@](=O)C[C@@H](F)C(F)(F)F

Energy above the relaxed shape: 1.45 eV

atom x y z Fx Fy Fz
C1 -2.09 -0.13 -1.75 0.18 -0.64 -1.34
S2 -1.63 -0.61 -0.15 -2.16 5.88 4.13
O3 -2.14 0.86 0.70 1.08 -4.34 -1.86
C4 0.08 -0.21 -0.20 0.86 -0.77 -0.64
C5 0.71 -0.12 1.16 -0.28 -0.03 0.22
F6 0.61 -1.34 1.80 0.01 -0.02 -0.03
C7 2.19 0.23 1.08 0.06 -0.02 -0.06
F8 2.74 0.24 2.29 -0.08 -0.01 -0.04
F9 2.86 -0.63 0.32 0.02 0.00 -0.01
F10 2.33 1.45 0.55 -0.01 -0.01 -0.02
H11 -3.17 -0.15 -1.84 0.05 -0.11 0.19
H12 -1.65 -0.95 -2.32 -0.18 0.11 -0.80
H13 -1.70 0.83 -2.06 0.08 -0.07 0.38
H14 0.47 -1.07 -0.75 0.78 0.09 -0.08
H15 0.26 0.71 -0.76 -0.32 -0.03 0.03
H16 0.21 0.64 1.77 -0.09 -0.02 -0.07